A relaxed molecule, calculated positions (Å). Atoms in no particular order

atom x y z
H1 -0.333 1.380 -1.847
C2 -0.321 -0.858 -0.174
C3 2.396 -3.282 -0.622
O4 1.100 -2.672 -0.610
H5 0.138 0.796 1.114
H6 -3.460 1.143 1.763
C7 0.225 1.492 -0.912
C8 -2.379 1.044 1.762
C9 -0.389 0.627 0.174
H10 -1.921 1.905 2.250
O11 -2.569 1.162 -0.612
H12 -0.774 -1.046 -1.149
H13 0.669 3.634 -1.275
H14 -2.080 0.155 2.319
O15 -0.280 3.376 0.473
H16 3.056 -2.749 -1.301
H17 2.827 -3.274 0.375
H18 1.258 1.202 -1.112
C19 0.206 2.947 -0.547
O20 2.070 -0.807 0.173
H21 -0.892 -1.455 0.543
C22 1.083 -1.404 -0.176
C23 -1.862 0.980 0.355
H24 2.234 -4.298 -0.964

Bonds of each atom but hydrogen, with their lengths:
C2: C9 1.527, H12 1.091, H21 1.094, C22 1.506
C3: O4 1.432, H16 1.087, H17 1.086, H24 1.084
O4: C3 1.432, C22 1.340
C7: H1 1.095, C9 1.518, H18 1.091, C19 1.500
C8: H6 1.086, H10 1.091, H14 1.091, C23 1.500
C9: C2 1.527, H5 1.091, C7 1.518, C23 1.525
O11: C23 1.212
O15: C19 1.209
C19: C7 1.500, H13 1.103, O15 1.209
O20: C22 1.205
C22: C2 1.506, O4 1.340, O20 1.205
C23: C8 1.500, C9 1.525, O11 1.212

Double bonds: O11=C23, O15=C19, O20=C22

C9 [C@@H]: H5, C7, C23 clockwise seen from C2

SMILES: COC(=O)C[C@@H](CC=O)C(C)=O

Atoms in the order of the SMILES: C3, O4, C22, O20, C2, C9, C7, C19, O15, C23, C8, O11